Isomers (calculated, isolated molecules, 298.15 K, ±0.3 kcal/mol):

C8H14Cl2FN3OS

| isomer | ΔH relative to the lowest isomer listed (kcal/mol) |
| --- | --- |
| CN(C)[C@](S)(Cl)C(=O)N[C@@H]1CC[C@](F)(Cl)N1 | 0.0 |
| CN(C)[C@](S)(Cl)C(=O)N[C@H]1CC[C@@](F)(Cl)N1 | 0.1 |
| CN(C)[C@](S)(Cl)C(=O)N[C@H]1CC[C@](F)(Cl)N1 | 1.0 |
| CN(C)[C@](S)(Cl)C(=O)N[C@@H]1CC[C@@](F)(Cl)N1 | 1.1 |

C14H18N2OS

| isomer | ΔH relative to the lowest isomer listed (kcal/mol) |
| --- | --- |
| O=C(Nc1ccccc1)[C@]12CSCC[C@H]1CCN2 | 0.0 |
| O=C(Nc1ccccc1)[C@]12CSCC[C@@H]1CCN2 | 2.7 |